Conformers of C=CC/C=N/OC(=O)CC#CC, calculated (gas phase, atoms numbered as in the SMILES, hydrogens last, from a machine-learned potential, ±0.1 kcal/mol)

conformer: shape | ΔE (kcal/mol)
- 1: C1-C2-C3-C4 -115°; C2-C3-C4-N5 -116°; C4-N5-O6-C7 -175°; N5-O6-C7-O8 2°; O6-C7-C9-C10 -179° | 0.00
- 2: C1-C2-C3-C4 116°; C2-C3-C4-N5 116°; C4-N5-O6-C7 173°; N5-O6-C7-O8 -3°; O6-C7-C9-C10 172° | 0.02
- 3: C1-C2-C3-C4 -116°; C2-C3-C4-N5 -115°; C4-N5-O6-C7 -177°; N5-O6-C7-O8 -179°; O6-C7-C9-C10 179° | 0.04
- 4: C1-C2-C3-C4 116°; C2-C3-C4-N5 116°; C4-N5-O6-C7 -180°; N5-O6-C7-O8 -1°; O6-C7-C9-C10 -52° | 0.07
- 5: C1-C2-C3-C4 -116°; C2-C3-C4-N5 -115°; C4-N5-O6-C7 -172°; N5-O6-C7-O8 1°; O6-C7-C9-C10 -44° | 0.11